Electron affinities of radicals, computed (isolated molecules, 298.15 K, ±0.6 kcal/mol)

radical: anion; electron affinity (kcal/mol)
- [CH2]C(=O)NCC(C=O)CCCC: [CH2-]C(=O)NCC(C=O)CCCC; 40.1
- [O]CCSCC1CC1: [O-]CCSCC1CC1; 50.9
- O=C([CH]CO)OC(=O)Cc1ccco1: O=C([CH-]CO)OC(=O)Cc1ccco1; 59.5
- O=C([CH]c1ccco1)OC(=O)CCO: O=C([CH-]c1ccco1)OC(=O)CCO; 60.4
- [O]CCC(=O)OC(=O)Cc1ccco1: O=C(CC[O-])OC(=O)Cc1ccco1; 62.5
- [CH2]C(=O)Nc1nc2ccc(C#N)cc2[nH]1: [CH2-]C(=O)Nc1nc2ccc(C#N)cc2[nH]1; 66.7
- CCCCC(C=O)C[N]C(C)=O: CCCCC(C=O)C[N-]C(C)=O; 69.4
- CC(=O)NC1=Nc2ccc(C#N)cc2[N]1: CC(=O)Nc1nc2ccc(C#N)cc2[n-]1; 88.1